Electron affinities of radicals, calculated (gas phase, 298.15 K, ±0.5 kcal/mol)

radical,anion,electron affinity (kcal/mol)
[O]B(O)N1CCc2[nH]cnc21,[O-]B(O)N1CCc2[nH]cnc21,63.0
OB(O)N1CCC2=C1N=C[N]2,OB(O)N1CCc2[n-]cnc21,48.7
CC(C)(C)CC[S],CC(C)(C)CC[S-],46.3
CSc1cccc([N]Cc2ccccc2)c1,CSc1cccc([N-]Cc2ccccc2)c1,45.9
C=CC(C[S])CCN(C)C,C=CC(C[S-])CCN(C)C,49.8
[CH2]C(=O)c1ccc2ccc(S(C)(=O)=O)nc2c1,[CH2-]C(=O)c1ccc2ccc(S(C)(=O)=O)nc2c1,58.9
[CH2]S(=O)(=O)c1ccc2ccc(C(C)=O)cc2n1,[CH2-]S(=O)(=O)c1ccc2ccc(C(C)=O)cc2n1,61.4
C1=N[N]C(c2ccco2)=C1,c1coc(-c2ccn[n-]2)c1,64.7